Isomers of C13H14N2, calculated (gas phase, 298.15 K, machine-learned potential, ±1 kJ/mol)

isomer: relative enthalpy (kJ/mol)
C=C[C@H](CC#N)N/C=C/c1ccccc1: 0
C=C[C@H](CC#N)N/C=C\c1ccccc1: 2